Vibrations of CO[C@H]1CN(C#N)CCO1, C6H10N2O2, calculated (isolated molecules, harmonic)

Frequencies (harmonic, cm-1): 76, 108, 136, 142, 187, 251, 267, 359, 377, 391, 492, 522, 552, 602, 620, 800, 874, 929, 987, 1052, 1060, 1106, 1127, 1145, 1184, 1187, 1200, 1204, 1249, 1259, 1310, 1330, 1358, 1387, 1403, 1422, 1445, 1485, 1492, 1498, 1500, 1504, 1522, 2278, 2947, 3012, 3023, 3023, 3034, 3108, 3120, 3128, 3137, 3161
Zero-point energy: 437 kJ/mol
Entropy at 298.15 K (vibrations below 60 cm^-1 counted as 60): 402.6 J/(mol K)
Rotational constants (GHz): 2.919, 0.825, 0.670